Electron affinities of radicals, computed (gas phase, 298.15 K, from a machine-learned potential, ±0.5 kcal/mol)

| radical | anion | electron affinity (kcal/mol) |
| --- | --- | --- |
| CC(C)(C)NN(c1cccc([NH])c1)C(O)[Si](C)(C)C | CC(C)(C)NN(c1cccc([NH-])c1)C(O)[Si](C)(C)C | 46.5 |
| CC(C)(C)NN(c1cccc(N)c1)C([O])[Si](C)(C)C | CC(C)(C)NN(c1cccc(N)c1)C([O-])[Si](C)(C)C | 48.5 |
| C=CC=C([S])C(=O)C(F)F | C=CC=C([S-])C(=O)C(F)F | 68.8 |
| [NH]C(=O)C=CC=CCC(=O)O | [NH-]C(=O)C=CC=CCC(=O)O | 70.4 |
| NC(=O)C=CC=C[CH]C(=O)O | NC(=O)C=CC=C[CH-]C(=O)O | 55.5 |
| NC(=O)C=CC=CCC([O])=O | NC(=O)C=CC=CCC(=O)[O-] | 91.9 |
| [CH2]C(=O)NCNS(=O)(=O)CS | [CH2-]C(=O)NCNS(=O)(=O)CS | 54.6 |
| CC(=O)[N]CNS(=O)(=O)CS | CC(=O)[N-]CNS(=O)(=O)CS | 81.1 |
| CC(=O)NC[N]S(=O)(=O)CS | CC(=O)NC[N-]S(=O)(=O)CS | 83.7 |
| CC(=O)NCNS(=O)(=O)[CH]S | CC(=O)NCNS(=O)(=O)[CH-]S | 56.4 |
| CC(=O)NCNS(=O)(=O)C[S] | CC(=O)NCNS(=O)(=O)C[S-] | 78.1 |
| [CH2]S(=O)(=O)CCCCC1CC1 | [CH2-]S(=O)(=O)CCCCC1CC1 | 51.6 |
| CS(=O)(=O)[CH]CCCC1CC1 | CS(=O)(=O)[CH-]CCCC1CC1 | 47.2 |
| [CH2]S(=O)c1cccc(CBr)c1 | [CH2-]S(=O)c1cccc(CBr)c1 | 49.9 |
| N#C[C]1CCN(c2ccccc2)C(=O)C1 | N#C[C-]1CCN(c2ccccc2)C(=O)C1 | 40.9 |
| N#CC1[CH]C(=O)N(c2ccccc2)CC1 | N#CC1[CH-]C(=O)N(c2ccccc2)CC1 | 53.4 |